## Reaction enthalpies from bond strengths, calculated (isolated molecules, 298.15 K, bond dissociation enthalpies in kJ/mol, machine-learned potential, ±3 kJ/mol)

COc1ccc(C=CC(C)O)cc1 + bromine, BrBr → bromomethane, CBr + COc1ccc(C=CC(O)Br)cc1
Broken: C-C in COc1ccc(C=CC(C)O)cc1 289, Br-Br in bromine, BrBr 192
Formed: C-Br in bromomethane, CBr 294, C-Br in COc1ccc(C=CC(O)Br)cc1 213
ΔH = 481 - 507 = -26 kJ/mol